Calculated reaction enthalpies from bond strengths (isolated molecules, 298.15 K, bond dissociation enthalpies in kcal/mol, from a machine-learned potential, ±0.5 kcal/mol)

O=CC=CC=CC1CC1 + hydrogen chloride, Cl -> O=CCl + C=CC=CC1CC1
Broken: C-C in O=CC=CC=CC1CC1 100.1, Cl-H in hydrogen chloride, Cl 103.0
Formed: C-Cl in O=CCl 82.9, C-H in C=CC=CC1CC1 112.4
ΔH = 203.1 - 195.3 = 7.8 kcal/mol